Calculated effects of one substituent (isolated molecules, 298.15 K, ±0.5 kcal/mol):

Bond dissociation enthalpy:

| substituent | molecule | product | bond dissociation enthalpy (kcal/mol) |
| --- | --- | --- | --- |
| 4-cyanophenyl | COP(=O)(OC)OCc1ccc(C#N)cc1 | COP(=O)(OC)O[CH]c1ccc(C#N)cc1 + [H] | 85.3 |
| 4-chlorophenyl | COP(=O)(OC)OCc1ccc(Cl)cc1 | COP(=O)(OC)O[CH]c1ccc(Cl)cc1 + [H] | 87.5 |
| dimethylphosphino | COP(=O)(OC)OCP(C)C | COP(=O)(OC)O[CH]P(C)C + [H] | 95.8 |
| methylsulfinyl | COP(=O)(OC)OCS(C)=O | COP(=O)(OC)O[CH]S(C)=O + [H] | 97.7 |
| methoxy | COCOP(=O)(OC)OC | CO[CH]OP(=O)(OC)OC + [H] | 98.6 |
| benzyl | COP(=O)(OC)OCCc1ccccc1 | COP(=O)(OC)O[CH]Cc1ccccc1 + [H] | 98.9 |
| trifluoromethyl | COP(=O)(OC)OCC(F)(F)F | COP(=O)(OC)O[CH]C(F)(F)F + [H] | 100.1 |
| difluoromethyl | COP(=O)(OC)OCC(F)F | COP(=O)(OC)O[CH]C(F)F + [H] | 100.9 |

| substituent | molecule | product | bond dissociation enthalpy (kcal/mol) |
| --- | --- | --- | --- |
| formyl | O=CCOC(=O)CC1CC1 | [CH2]C=O + [O]C(=O)CC1CC1 | 80.0 |
| methylthio | CSCOC(=O)CC1CC1 | [CH2]SC + [O]C(=O)CC1CC1 | 81.0 |
| mercapto | O=C(CC1CC1)OCS | [O]C(=O)CC1CC1 + [CH2]S | 83.1 |
| dimethylamino | CN(C)COC(=O)CC1CC1 | [CH2]N(C)C + [O]C(=O)CC1CC1 | 85.3 |
| acetamido | CC(=O)NCOC(=O)CC1CC1 | [CH2]NC(C)=O + [O]C(=O)CC1CC1 | 86.4 |
| cyclopropyl | O=C(CC1CC1)OCC1CC1 | [O]C(=O)CC1CC1 + [CH2]C1CC1 | 86.7 |
| methylsulfonyl | CS(=O)(=O)COC(=O)CC1CC1 | [CH2]S(C)(=O)=O + [O]C(=O)CC1CC1 | 88.2 |
| hydroxy | O=C(CC1CC1)OCO | [O]C(=O)CC1CC1 + [CH2]O | 92.8 |

Proton affinity:

| substituent | molecule | product | proton affinity (kcal/mol) |
| --- | --- | --- | --- |
| carboxy | NCCNC(=O)NCC(=O)O | NCCNC(=[OH+])NCC(=O)O | 219.7 |
| formyl | NCCNC(=O)NCC=O | NCCNC(=[OH+])NCC=O | 222.8 |
| carbamoyl | NCCNC(=O)NCC(N)=O | NCCNC(=[OH+])NCC(N)=O | 234.0 |
| acetyl | CC(=O)CNC(=O)NCCN | CC(=O)CNC(=[OH+])NCCN | 236.1 |
| vinyl | C=CCNC(=O)NCCN | C=CCNC(=[OH+])NCCN | 237.1 |
| hydroxymethyl | NCCNC(=O)NCCO | NCCNC(=[OH+])NCCO | 237.6 |
| tert-butyl | CC(C)(C)CNC(=O)NCCN | CC(C)(C)CNC(=[OH+])NCCN | 237.6 |
| benzyl | NCCNC(=O)NCCc1ccccc1 | NCCNC(=[OH+])NCCc1ccccc1 | 242.2 |